## Reaction enthalpies from bond strengths (computed, isolated molecules, 298.15 K, bond dissociation enthalpies in kJ/mol, machine-learned potential, ±2 kJ/mol)

CC(=O)NCC=CS + hydrogen chloride, Cl → chloromethane, CCl + O=CNCC=CS: ΔH 57.9 kJ/mol
  broken: C-C in CC(=O)NCC=CS 374.2, Cl-H in hydrogen chloride, Cl 431.1
  formed: C-Cl in chloromethane, CCl 349.7, C-H in O=CNCC=CS 397.7

CC#CC1C=COC1 + water, O → CC#CO + C1=COCC1: ΔH 88.1 kJ/mol
  broken: C-C in CC#CC1C=COC1 440.1, O-H in water, O 496.4
  formed: C-O in CC#CO 504.0, C-H in C1=COCC1 344.4

propargylcyclohexane, C#CCC1CCCCC1 + bromine, BrBr → hydrogen bromide, Br + C#CCC1CCC(Br)CC1: ΔH -59.9 kJ/mol
  broken: H-C in propargylcyclohexane, C#CCC1CCCCC1 414.5, Br-Br in bromine, BrBr 192.5
  formed: H-Br in hydrogen bromide, Br 364.7, C-Br in C#CCC1CCC(Br)CC1 302.2

C=CCCNC(C)=O + hydrogen, [H][H] → acetaldehyde, CC=O + C=CCCN: ΔH 48.8 kJ/mol
  broken: C-N in C=CCCNC(C)=O 405.3, H-H in hydrogen, [H][H] 435.4
  formed: C-H in acetaldehyde, CC=O 372.9, N-H in C=CCCN 419.0

C#CC1CCCC1C=C + chlorine, ClCl → chloroacetylene, C#CCl + C=CC1CCCC1Cl: ΔH -53.4 kJ/mol
  broken: C-C in C#CC1CCCC1C=C 511.1, Cl-Cl in chlorine, ClCl 242.0
  formed: C-Cl in chloroacetylene, C#CCl 458.6, C-Cl in C=CC1CCCC1Cl 347.9